## Conformers of FCCOCOCBr, computed (isolated molecules, atoms numbered as in the SMILES, hydrogens last, machine-learned potential, ±0.4 kJ/mol)

conformer: shape | ΔE (kJ/mol)
- 1: F1-C2-C3-O4 71°; C2-C3-O4-C5 -171°; C3-O4-C5-O6 -68°; O4-C5-O6-C7 -64°; C5-O6-C7-Br8 -74° | 0.00
- 2: F1-C2-C3-O4 -58°; C2-C3-O4-C5 -70°; C3-O4-C5-O6 79°; O4-C5-O6-C7 61°; C5-O6-C7-Br8 73° | 1.49
- 3: F1-C2-C3-O4 168°; C2-C3-O4-C5 81°; C3-O4-C5-O6 -77°; O4-C5-O6-C7 -66°; C5-O6-C7-Br8 -74° | 5.36
- 4: F1-C2-C3-O4 76°; C2-C3-O4-C5 -77°; C3-O4-C5-O6 -65°; O4-C5-O6-C7 157°; C5-O6-C7-Br8 71° | 10.56
- 5: F1-C2-C3-O4 72°; C2-C3-O4-C5 177°; C3-O4-C5-O6 71°; O4-C5-O6-C7 180°; C5-O6-C7-Br8 75° | 11.22